A distorted molecule, calculated positions (Å) and forces (eV/Å, ±0.009). Atoms in the order of the SMILES, hydrogens last

CC[C@H](CC=O)CC(N)=O:

Energy above the relaxed shape: 1.436 eV

23
positions, forces
C -0.788 -2.072 -1.274 0.923 -1.117 2.328
C 0.560 -1.414 -0.889 -1.021 -0.555 0.286
C 0.369 -0.042 -0.274 3.727 -2.235 3.446
C 1.781 0.588 -0.071 2.392 -0.769 -0.265
C 1.842 2.060 0.300 -2.731 -2.709 -1.017
O 0.819 2.666 0.432 -1.576 1.291 0.333
C -0.372 -0.148 1.063 2.406 5.350 -0.037
C -1.768 0.204 0.984 -3.286 -0.196 0.098
N -2.079 1.472 0.637 6.479 0.815 0.118
O -2.669 -0.605 1.194 0.332 -0.120 0.027
H -0.642 -3.108 -1.637 -0.098 0.790 -0.341
H -1.264 -1.403 -1.932 -0.881 0.314 -1.113
H -1.425 -2.197 -0.359 0.428 0.321 -0.788
H 1.165 -1.316 -1.759 0.533 0.031 -0.851
H 1.121 -2.037 -0.191 -0.051 -0.049 0.050
H -0.097 0.586 -0.871 -2.523 2.776 -3.024
H 2.414 0.437 -1.033 -0.921 0.340 1.386
H 2.425 0.070 0.731 -1.042 0.338 -1.024
H 2.706 2.585 0.427 3.130 1.017 0.333
H 0.130 0.581 1.829 -0.914 -0.901 -1.373
H -0.245 -1.015 1.511 0.307 -4.397 1.666
H -1.283 2.171 0.564 -1.535 -1.331 0.057
H -2.945 1.796 0.536 -4.079 0.997 -0.296